Conformers of CC(=O)C[C@@H](C)[C@@H]1C[C@@H]2CCN[C@@]21N[Si](C)(C)CC=O (computed, gas phase, atoms numbered as in the SMILES, hydrogens last, machine-learned potential, ±0.4 kJ/mol)

| conformer | shape | ΔE (kJ/mol) |
| --- | --- | --- |
| 1 | C1-C2-C4-C5 157°; C2-C4-C5-C6 154°; C4-C5-C7-C8 -180°; N12-C13-N14-Si15 147°; C13-N14-Si15-C16 50°; hydrogen bond N12-H···O3 2.02 Å | 0.0 |
| 2 | C1-C2-C4-C5 -78°; C2-C4-C5-C6 155°; C4-C5-C7-C8 173°; N12-C13-N14-Si15 141°; C13-N14-Si15-C16 51°; hydrogen bond N14-H···O3 2.06 Å | 0.7 |
| 3 | C1-C2-C4-C5 94°; C2-C4-C5-C6 -67°; C4-C5-C7-C8 166°; N12-C13-N14-Si15 125°; C13-N14-Si15-C16 -173°; hydrogen bond N14-H···O3 2.07 Å | 3.8 |
| 4 | C1-C2-C4-C5 55°; C2-C4-C5-C6 63°; C4-C5-C7-C8 171°; N12-C13-N14-Si15 77°; C13-N14-Si15-C16 -55° | 6.2 |
| 5 | C1-C2-C4-C5 -172°; C2-C4-C5-C6 69°; C4-C5-C7-C8 170°; N12-C13-N14-Si15 77°; C13-N14-Si15-C16 -178° | 10.8 |